Bond dissociation enthalpy by substituent, calculated (gas phase, 298.15 K, from a machine-learned potential, ±0.02 eV):

substituent: molecule, product, bond dissociation enthalpy (eV)
tert-butyl: CC1CCN(C(C)(C)C)C1, C[C]1CCN(C(C)(C)C)C1 + [H], 4.129
H: CC1CCNC1, C[C]1CCNC1 + [H], 4.131
trifluoromethyl: CC1CCN(C(F)(F)F)C1, C[C]1CCN(C(F)(F)F)C1 + [H], 4.135
isopropyl: CC1CCN(C(C)C)C1, C[C]1CCN(C(C)C)C1 + [H], 4.140
acetamido: CC(=O)NN1CCC(C)C1, C[C]1CCN(NC(C)=O)C1 + [H], 4.141
amino: CC1CCN(N)C1, C[C]1CCN(N)C1 + [H], 4.144
mercapto: CC1CCN(S)C1, C[C]1CCN(S)C1 + [H], 4.146
cyclopropyl: CC1CCN(C2CC2)C1, C[C]1CCN(C2CC2)C1 + [H], 4.146
ethyl: CCN1CCC(C)C1, CCN1CC[C](C)C1 + [H], 4.146
hydroxymethyl: CC1CCN(CO)C1, C[C]1CCN(CO)C1 + [H], 4.146
hydroxy: CC1CCN(O)C1, C[C]1CCN(O)C1 + [H], 4.148
aminomethyl: CC1CCN(CN)C1, C[C]1CCN(CN)C1 + [H], 4.148
acetoxy: CC(=O)ON1CCC(C)C1, C[C]1CCN(OC(C)=O)C1 + [H], 4.151
vinyl: C=CN1CCC(C)C1, C=CN1CC[C](C)C1 + [H], 4.152
methylthio: CSN1CCC(C)C1, CSN1CC[C](C)C1 + [H], 4.153
methoxy: CON1CCC(C)C1, CON1CC[C](C)C1 + [H], 4.155
methyl: CC1CCN(C)C1, C[C]1CCN(C)C1 + [H], 4.155
benzyl: CC1CCN(Cc2ccccc2)C1, C[C]1CCN(Cc2ccccc2)C1 + [H], 4.155
ethynyl: C#CN1CCC(C)C1, C#CN1CC[C](C)C1 + [H], 4.155
dimethylamino: CC1CCN(N(C)C)C1, C[C]1CCN(N(C)C)C1 + [H], 4.156
chloro: CC1CCN(Cl)C1, C[C]1CCN(Cl)C1 + [H], 4.159
bromo: CC1CCN(Br)C1, C[C]1CCN(Br)C1 + [H], 4.161
fluoro: CC1CCN(F)C1, C[C]1CCN(F)C1 + [H], 4.163
methylsulfonyl: CC1CCN(S(C)(=O)=O)C1, C[C]1CCN(S(C)(=O)=O)C1 + [H], 4.174
phenyl: CC1CCN(c2ccccc2)C1, C[C]1CCN(c2ccccc2)C1 + [H], 4.174
cyano: CC1CCN(C#N)C1, C[C]1CCN(C#N)C1 + [H], 4.175
nitro: CC1CCN([N+](=O)[O-])C1, C[C]1CCN([N+](=O)[O-])C1 + [H], 4.182
formyl: CC1CCN(C=O)C1, C[C]1CCN(C=O)C1 + [H], 4.194
carbamoyl: CC1CCN(C(N)=O)C1, C[C]1CCN(C(N)=O)C1 + [H], 4.198
acetyl: CC(=O)N1CCC(C)C1, C[C]1CCN(C(C)=O)C1 + [H], 4.204
methoxycarbonyl: COC(=O)N1CCC(C)C1, COC(=O)N1CC[C](C)C1 + [H], 4.204
carboxy: CC1CCN(C(=O)O)C1, C[C]1CCN(C(=O)O)C1 + [H], 4.206

dimethylamino: CN(C)COCc1ccccc1, CN(C)CO[CH]c1ccccc1 + [H], 3.593
amino: NCOCc1ccccc1, NCO[CH]c1ccccc1 + [H], 3.602
methyl: CCOCc1ccccc1, CCO[CH]c1ccccc1 + [H], 3.608
ethyl: CCCOCc1ccccc1, CCCO[CH]c1ccccc1 + [H], 3.613
isopropyl: CC(C)COCc1ccccc1, CC(C)CO[CH]c1ccccc1 + [H], 3.614
H: COCc1ccccc1, CO[CH]c1ccccc1 + [H], 3.614
tert-butyl: CC(C)(C)COCc1ccccc1, CC(C)(C)CO[CH]c1ccccc1 + [H], 3.615
vinyl: C=CCOCc1ccccc1, C=CCO[CH]c1ccccc1 + [H], 3.629
cyclopropyl: c1ccc(COCC2CC2)cc1, [CH](OCC1CC1)c1ccccc1 + [H], 3.630
aminomethyl: NCCOCc1ccccc1, NCCO[CH]c1ccccc1 + [H], 3.636
methoxy: COCOCc1ccccc1, COCO[CH]c1ccccc1 + [H], 3.637
hydroxy: OCOCc1ccccc1, OCO[CH]c1ccccc1 + [H], 3.651
benzyl: c1ccc(CCOCc2ccccc2)cc1, [CH](OCCc1ccccc1)c1ccccc1 + [H], 3.656
carbamoyl: NC(=O)COCc1ccccc1, NC(=O)CO[CH]c1ccccc1 + [H], 3.656
hydroxymethyl: OCCOCc1ccccc1, OCCO[CH]c1ccccc1 + [H], 3.659
methylthio: CSCOCc1ccccc1, CSCO[CH]c1ccccc1 + [H], 3.661
formyl: O=CCOCc1ccccc1, O=CCO[CH]c1ccccc1 + [H], 3.665
propargyl: C#CCCOCc1ccccc1, C#CCCO[CH]c1ccccc1 + [H], 3.672
ethynyl: C#CCOCc1ccccc1, C#CCO[CH]c1ccccc1 + [H], 3.674
phenyl: c1ccc(COCc2ccccc2)cc1, [CH](OCc1ccccc1)c1ccccc1 + [H], 3.678
mercapto: SCOCc1ccccc1, SCO[CH]c1ccccc1 + [H], 3.682
trifluoromethyl: FC(F)(F)COCc1ccccc1, FC(F)(F)CO[CH]c1ccccc1 + [H], 3.692
fluoro: FCOCc1ccccc1, FCO[CH]c1ccccc1 + [H], 3.706
acetyl: CC(=O)COCc1ccccc1, CC(=O)CO[CH]c1ccccc1 + [H], 3.708
acetoxy: CC(=O)OCOCc1ccccc1, CC(=O)OCO[CH]c1ccccc1 + [H], 3.715
methoxycarbonyl: COC(=O)COCc1ccccc1, COC(=O)CO[CH]c1ccccc1 + [H], 3.719
carboxy: O=C(O)COCc1ccccc1, O=C(O)CO[CH]c1ccccc1 + [H], 3.720
chloro: ClCOCc1ccccc1, ClCO[CH]c1ccccc1 + [H], 3.729
bromo: BrCOCc1ccccc1, BrCO[CH]c1ccccc1 + [H], 3.742
cyano: N#CCOCc1ccccc1, N#CCO[CH]c1ccccc1 + [H], 3.753
nitro: O=[N+]([O-])COCc1ccccc1, O=[N+]([O-])CO[CH]c1ccccc1 + [H], 3.766
acetamido: CC(=O)NCOCc1ccccc1, CC(=O)NCO[CH]c1ccccc1 + [H], 3.821
methylsulfonyl: CS(=O)(=O)COCc1ccccc1, CS(=O)(=O)CO[CH]c1ccccc1 + [H], 3.828

trimethylsilyl: C[Si](C)(C)c1ccc(O)cc1, C[Si](C)(C)c1c[c]c(O)cc1 + [H], 4.889
dimethylamino: CN(C)c1ccc(O)cc1, CN(C)c1c[c]c(O)cc1 + [H], 4.891
amino: Nc1ccc(O)cc1, Nc1c[c]c(O)cc1 + [H], 4.903
methoxy: COc1ccc(O)cc1, COc1c[c]c(O)cc1 + [H], 4.903
cyclopropyl: Oc1ccc(C2CC2)cc1, Oc1[c]cc(C2CC2)cc1 + [H], 4.905
methylperoxy: COOc1ccc(O)cc1, COOc1c[c]c(O)cc1 + [H], 4.908
acetyl: CC(=O)c1ccc(O)cc1, CC(=O)c1c[c]c(O)cc1 + [H], 4.910
2-hydroxyethyl: OCCc1ccc(O)cc1, OCCc1c[c]c(O)cc1 + [H], 4.910
diazomethyl: [N-]=[N+]=Cc1ccc(O)cc1, [N-]=[N+]=Cc1c[c]c(O)cc1 + [H], 4.911
mercapto: Oc1ccc(S)cc1, Oc1[c]cc(S)cc1 + [H], 4.911
carboxymethyl: O=C(O)Cc1ccc(O)cc1, O=C(O)Cc1c[c]c(O)cc1 + [H], 4.915
formyl: O=Cc1ccc(O)cc1, O=Cc1c[c]c(O)cc1 + [H], 4.915
ethynyl: C#Cc1ccc(O)cc1, C#Cc1c[c]c(O)cc1 + [H], 4.921
chloro: Oc1ccc(Cl)cc1, Oc1[c]cc(Cl)cc1 + [H], 4.922
nitrosooxy: O=NOc1ccc(O)cc1, O=NOc1c[c]c(O)cc1 + [H], 4.922
carboxy: O=C(O)c1ccc(O)cc1, O=C(O)c1c[c]c(O)cc1 + [H], 4.930
peroxycarboxy: O=C(OO)c1ccc(O)cc1, O=C(OO)c1c[c]c(O)cc1 + [H], 4.940
tert-butyl: CC(C)(C)c1ccc(O)cc1, CC(C)(C)c1c[c]c(O)cc1 + [H], 4.964
vinyl: C=Cc1ccc(O)cc1, C=Cc1c[c]c(O)cc1 + [H], 4.970